**Computed conformers (gas phase, atoms numbered as in the SMILES, hydrogens last, machine-learned potential, ±0.4 kJ/mol)**

CC(=O)N[C@@H]1C[C@@H]2CCC[C@H]2[C@H]1NCS(N)(=O)=O:

| conformer | shape | relative energy (kJ/mol) |
| --- | --- | --- |
| 1 | C1-C2-N4-C5 -174°; C2-N4-C5-C6 -169°; C11-C12-N13-C14 -86°; C12-N13-C14-S15 -75°; N13-C14-S15-N16 -54°; hydrogen bond N16-H···O3 1.96 Å | 0.0 |
| 2 | C1-C2-N4-C5 -167°; C2-N4-C5-C6 -145°; C11-C12-N13-C14 170°; C12-N13-C14-S15 66°; N13-C14-S15-N16 -162°; hydrogen bond N16-H···O3 2.10 Å | 7.0 |
| 3 | C1-C2-N4-C5 -175°; C2-N4-C5-C6 -73°; C11-C12-N13-C14 178°; C12-N13-C14-S15 65°; N13-C14-S15-N16 165°; hydrogen bond N4-H···O18 2.19 Å | 21.3 |
| 4 | C1-C2-N4-C5 -180°; C2-N4-C5-C6 -148°; C11-C12-N13-C14 -166°; C12-N13-C14-S15 -169°; N13-C14-S15-N16 64° | 22.0 |
| 5 | C1-C2-N4-C5 -175°; C2-N4-C5-C6 -161°; C11-C12-N13-C14 -74°; C12-N13-C14-S15 -54°; N13-C14-S15-N16 -164°; hydrogen bond N13-H···O3 2.17 Å | 23.1 |

CC(=O)N[C@@H]1C[C@H]2CCC[C@@H]2[C@@H]1NCS(N)(=O)=O:

| conformer | shape | relative energy (kJ/mol) |
| --- | --- | --- |
| 1 | C1-C2-N4-C5 -179°; C2-N4-C5-C6 -165°; C11-C12-N13-C14 101°; C12-N13-C14-S15 85°; N13-C14-S15-N16 -74°; hydrogen bond N16-H···O3 1.91 Å | 0.0 |
| 2 | C1-C2-N4-C5 -176°; C2-N4-C5-C6 48°; C11-C12-N13-C14 122°; C12-N13-C14-S15 75°; N13-C14-S15-N16 68°; hydrogen bond N13-H···O3 2.05 Å | 22.9 |
| 3 | C1-C2-N4-C5 172°; C2-N4-C5-C6 -72°; C11-C12-N13-C14 130°; C12-N13-C14-S15 78°; N13-C14-S15-N16 -71°; hydrogen bond N4-H···O17 2.07 Å | 23.2 |
| 4 | C1-C2-N4-C5 180°; C2-N4-C5-C6 -169°; C11-C12-N13-C14 95°; C12-N13-C14-S15 -173°; N13-C14-S15-N16 66° | 26.9 |
| 5 | C1-C2-N4-C5 179°; C2-N4-C5-C6 -81°; C11-C12-N13-C14 161°; C12-N13-C14-S15 -74°; N13-C14-S15-N16 -168° | 29.2 |

C[C@@H](O)C(F)(F)F:

| conformer | shape | relative energy (kJ/mol) |
| --- | --- | --- |
| 1 | C1-C2-O3-H12 -177°; C1-C2-C4-F5 -56° | 0.0 |
| 2 | C1-C2-O3-H12 -47°; C1-C2-C4-F5 61° | 9.4 |

CCc1cccnc1C(=O)[C@@]1(C(C)C)CC[C@@H]2CCCN[C@@H]2C1:

| conformer | shape | relative energy (kJ/mol) |
| --- | --- | --- |
| 1 | C1-C2-C3-C4 -84°; N7-C8-C9-O10 143°; C8-C9-C11-C12 -49°; C9-C11-C12-C13 175° | 0.0 |
| 2 | C1-C2-C3-C4 83°; N7-C8-C9-O10 -139°; C8-C9-C11-C12 48°; C9-C11-C12-C13 61° | 3.0 |
| 3 | C1-C2-C3-C4 13°; N7-C8-C9-O10 132°; C8-C9-C11-C12 77°; C9-C11-C12-C13 45° | 9.7 |
| 4 | C1-C2-C3-C4 67°; N7-C8-C9-O10 126°; C8-C9-C11-C12 112°; C9-C11-C12-C13 -58° | 10.1 |
| 5 | C1-C2-C3-C4 106°; N7-C8-C9-O10 143°; C8-C9-C11-C12 101°; C9-C11-C12-C13 -60° | 11.6 |

CCc1cccnc1C(=O)[C@@]1(C(C)C)CC[C@H]2CCCN[C@@H]2C1:

| conformer | shape | relative energy (kJ/mol) |
| --- | --- | --- |
| 1 | C1-C2-C3-C4 106°; N7-C8-C9-O10 149°; C8-C9-C11-C12 81°; C9-C11-C12-C13 -176°; C9 on C11 axial; C12 on C11 equatorial; C18 on C17 equatorial; N21 on C22 equatorial; C16 on C17 equatorial; C23 on C22 equatorial | 0.0 |
| 2 | C1-C2-C3-C4 83°; N7-C8-C9-O10 -134°; C8-C9-C11-C12 -80°; C9-C11-C12-C13 -43°; C9 on C11 axial; C12 on C11 equatorial; C18 on C17 equatorial; N21 on C22 equatorial; C16 on C17 equatorial; C23 on C22 equatorial | 0.2 |
| 3 | C1-C2-C3-C4 81°; N7-C8-C9-O10 -128°; C8-C9-C11-C12 77°; C9-C11-C12-C13 -76°; C9 on C11 axial; C12 on C11 equatorial; C18 on C17 equatorial; N21 on C22 equatorial; C16 on C17 equatorial; C23 on C22 equatorial | 7.4 |
| 4 | C1-C2-C3-C4 89°; N7-C8-C9-O10 -95°; C8-C9-C11-C12 150°; C9-C11-C12-C13 70°; C9 on C11 axial; C12 on C11 equatorial; C18 on C17 equatorial; N21 on C22 equatorial; C16 on C17 equatorial; C23 on C22 equatorial | 22.6 |
| 5 | C1-C2-C3-C4 16°; N7-C8-C9-O10 134°; C8-C9-C11-C12 82°; C9-C11-C12-C13 168° | 28.5 |

CCO[C@@H]1CCCCNC1:

| conformer | shape | relative energy (kJ/mol) |
| --- | --- | --- |
| 1 | C1-C2-O3-C4 178°; C2-O3-C4-C5 -84° | 0.0 |
| 2 | C1-C2-O3-C4 -174°; C2-O3-C4-C5 -65° | 1.5 |
| 3 | C1-C2-O3-C4 176°; C2-O3-C4-C5 -164° | 2.5 |
| 4 | C1-C2-O3-C4 176°; C2-O3-C4-C5 -163° | 4.3 |
| 5 | C1-C2-O3-C4 168°; C2-O3-C4-C5 -168° | 5.1 |